Tautomers, calculated (isolated molecules, 298.15 K, ±3 kJ/mol)

tautomer A: tautomer B; ΔH (A to B) (kJ/mol); ΔG (A to B) (kJ/mol); B at equilibrium (%)
COCOC(=O)c1cccc(O)c1: COCOC(=O)C1=CC=CC(=O)C1; 77.6; 73.1; <1
COCOC(=O)c1cccc(OC(C)=O)c1: C=C(O)Oc1cccc(C(=O)OCOC)c1; 101.8; 104.3; <1
COc1cccc(C(=O)OCC(=O)O)c1: COc1cccc(C(=O)OC=C(O)O)c1; 101.8; 102.9; <1
COc1cccc(C(=O)OCC=O)c1: COc1cccc(C(=O)OC=CO)c1; 29.0; 27.8; <1